**Reaction thermochemistry, calculated (gas phase, 298.15 K, ±3 kJ/mol)**

reaction: reaction enthalpy (kJ/mol) | Gibbs energy of reaction (kJ/mol)
COC(=O)C=NCCC#N + C → CC#N + CCN=CC(=O)OC: 4 | -2
COC(=O)C=NCN + [H][H] → COC(=O)CNCN: -110 | -72
COC(=O)CN=CB(O)O + [H][H] → COC(=O)CNCB(O)O: -91 | -55